One bond to hydrogen stretched or pressed, calculated positions (Å) and forces (eV/Å, ±0.009). Atoms in the order of the SMILES, hydrogens last

molecule	bond	relaxed length (Å)	length (Å)	force on H, away from its neighbour (eV/Å)	energy above the relaxed shape (eV)
Cc1ccc([C@@H](C=O)/C=C\CF)cc1	C6–H20	1.10	1.42	-4.18	0.94
COCCC(=O)O/N=C/C(F)F	C9–H20	1.09	1.31	-4.07	0.54
O=Cc1ccc([C@@H]2CO2)cc1	C11–H19	1.09	1.30	-4.23	0.56
CN(C)[C@@H](O)C(=O)CS(C)(=O)=O	C4–H19	1.10	1.21	-2.55	0.16
C[S@@](=O)C[C@@H](C=O)c1ccc(F)cc1	C1–H15	1.09	1.20	-2.66	0.16
CC(=O)ONC(=S)NC(F)F	C9–H17	1.08	0.99	3.81	0.15

Cc1ccc([C@@H](C=O)/C=C\CF)cc1:

27
positions, forces
C 0.96 -3.78 1.09 0.00 -0.04 0.00
C 0.44 -2.44 0.64 -0.01 0.01 -0.01
C 0.26 -2.16 -0.71 -0.02 0.03 0.02
C -0.25 -0.92 -1.12 0.02 -0.12 -0.01
C -0.58 0.05 -0.19 0.03 0.09 -0.44
C -1.17 1.38 -0.62 0.40 0.30 -3.14
C -2.67 1.30 -0.36 0.03 -0.05 -0.41
O -3.29 2.05 0.35 0.04 0.05 0.05
C -0.56 2.59 0.04 -0.04 -0.10 -0.28
C 0.70 2.98 -0.14 0.06 -0.03 0.02
C 1.71 2.29 -0.98 -0.01 0.02 -0.01
F 2.44 3.22 -1.70 0.01 0.01 0.01
C -0.40 -0.23 1.17 -0.01 0.09 0.04
C 0.11 -1.46 1.57 -0.02 -0.03 0.00
H 0.13 -4.43 1.39 0.02 0.01 -0.01
H 1.50 -4.28 0.29 -0.01 0.02 0.01
H 1.62 -3.67 1.94 0.00 0.00 0.00
H 0.52 -2.90 -1.45 0.00 0.00 0.00
H -0.38 -0.72 -2.18 0.01 0.03 0.03
H -1.02 1.47 -2.03 -0.52 -0.27 4.14
H -3.17 0.46 -0.88 0.03 -0.01 0.03
H -1.21 3.15 0.69 -0.02 -0.02 -0.04
H 1.06 3.87 0.38 0.00 0.00 0.01
H 1.26 1.60 -1.69 -0.02 0.00 -0.01
H 2.42 1.73 -0.37 -0.01 0.00 0.01
H -0.64 0.52 1.91 0.01 -0.01 0.00
H 0.25 -1.66 2.63 0.00 0.01 -0.01

COCCC(=O)O/N=C/C(F)F:

21
positions, forces
C -0.86 3.46 -1.39 -0.01 -0.01 -0.01
O -0.50 2.45 -0.47 0.02 -0.01 0.01
C -1.63 1.92 0.19 0.00 0.02 0.01
C -1.15 0.77 1.04 0.02 0.01 -0.01
C -0.71 -0.38 0.17 0.01 0.02 0.06
O -1.22 -0.74 -0.84 -0.02 -0.03 -0.06
O 0.38 -0.99 0.76 -0.06 0.02 -0.05
N 0.79 -2.13 0.05 0.25 0.08 0.31
C 1.83 -2.61 0.60 1.48 1.51 2.89
C 2.40 -3.84 -0.01 0.20 0.00 0.17
F 3.69 -3.62 -0.36 -0.03 -0.01 -0.01
F 2.40 -4.84 0.91 -0.01 -0.01 -0.02
H 0.05 3.82 -1.85 0.00 0.00 0.00
H -1.37 4.29 -0.89 0.00 0.01 0.00
H -1.52 3.06 -2.16 0.00 0.01 0.00
H -2.37 1.57 -0.53 0.00 0.00 0.00
H -2.09 2.69 0.83 0.00 0.00 -0.01
H -1.96 0.40 1.67 -0.01 -0.01 0.00
H -0.33 1.08 1.69 0.00 0.00 0.00
H 2.41 -2.09 1.65 -1.79 -1.62 -3.28
H 1.84 -4.17 -0.89 -0.02 0.02 -0.01

O=Cc1ccc([C@@H]2CO2)cc1:

19
positions, forces
O -4.24 0.44 0.63 0.01 0.02 -0.05
C -3.40 0.67 -0.21 -0.05 -0.01 0.05
C -1.98 0.28 -0.09 -0.19 -0.05 0.17
C -1.09 0.61 -1.11 0.07 -0.03 0.02
C 0.25 0.26 -1.02 0.00 0.01 -0.01
C 0.71 -0.42 0.10 -0.03 0.03 -0.06
C 2.14 -0.78 0.24 0.04 0.00 0.01
C 3.19 0.24 0.08 -0.02 0.00 -0.01
O 2.94 -0.72 -0.94 -0.01 -0.01 0.01
C -0.18 -0.77 1.12 -0.10 -0.08 0.22
C -1.52 -0.41 1.03 -2.43 -0.92 2.75
H -3.66 1.20 -1.14 0.00 0.01 -0.01
H -1.45 1.14 -1.98 -0.02 0.00 0.00
H 0.95 0.50 -1.81 -0.01 0.00 0.01
H 2.36 -1.63 0.88 -0.01 0.01 -0.01
H 2.89 1.25 -0.16 0.00 0.00 0.01
H 4.13 0.12 0.60 0.00 0.00 0.00
H 0.17 -1.31 1.98 0.00 0.01 -0.03
H -2.37 -0.72 1.96 2.73 1.03 -3.07

CN(C)[C@@H](O)C(=O)CS(C)(=O)=O:

25
positions, forces
C 0.77 -0.83 -2.41 0.00 0.01 0.00
N 0.95 -1.16 -1.01 0.06 -0.01 0.16
C 2.06 -2.09 -0.84 0.01 -0.05 -0.03
C 1.12 0.00 -0.18 0.41 -0.67 2.08
O 2.17 0.85 -0.55 -0.05 -0.11 0.04
C -0.19 0.78 -0.15 0.05 -0.08 0.09
O -0.23 1.95 -0.47 0.01 0.02 0.00
C -1.42 0.05 0.31 -0.01 0.03 -0.02
S -1.70 0.32 2.06 0.06 0.00 -0.01
C -2.16 2.02 2.16 0.03 0.02 0.00
O -0.43 0.15 2.71 -0.02 0.01 0.02
O -2.82 -0.48 2.44 -0.04 -0.02 0.01
H -0.08 -0.15 -2.53 0.00 0.01 -0.01
H 0.55 -1.74 -2.96 0.00 0.01 0.01
H 1.65 -0.35 -2.85 0.00 0.00 0.00
H 1.86 -3.00 -1.41 0.00 0.01 0.00
H 3.02 -1.67 -1.19 0.00 0.01 0.00
H 2.16 -2.36 0.21 -0.01 0.01 -0.01
H 1.31 -0.39 0.95 -0.46 0.83 -2.37
H 1.77 1.70 -0.79 -0.02 0.01 0.03
H -2.31 0.39 -0.22 0.01 -0.01 0.01
H -1.30 -1.03 0.22 0.00 -0.02 0.00
H -1.38 2.63 1.72 0.00 -0.01 0.00
H -2.25 2.23 3.22 0.00 0.01 0.01
H -3.11 2.16 1.66 -0.02 0.00 -0.01

C[S@@](=O)C[C@@H](C=O)c1ccc(F)cc1:

25
positions, forces
C 3.64 0.77 0.13 0.85 -1.38 1.82
S 2.12 0.02 -0.46 0.10 -0.07 0.09
O 2.39 -1.43 -0.64 -0.03 0.01 -0.02
C 1.23 0.16 1.11 0.01 0.00 0.03
C 0.00 -0.72 1.05 -0.01 0.02 -0.03
C -0.73 -0.72 2.38 -0.02 0.00 0.03
O -0.43 -0.03 3.32 0.00 0.00 -0.02
C -0.96 -0.34 -0.05 0.01 0.01 0.01
C -1.04 -1.09 -1.22 -0.03 0.01 -0.02
C -1.88 -0.72 -2.26 0.02 -0.02 0.02
C -2.65 0.42 -2.10 0.01 -0.02 0.00
F -3.47 0.79 -3.10 -0.01 0.00 0.00
C -2.60 1.20 -0.96 0.00 0.01 0.00
C -1.75 0.81 0.07 -0.01 0.01 0.00
H 4.08 0.10 1.02 -0.96 1.49 -1.99
H 3.44 1.79 0.46 0.02 -0.02 0.07
H 4.34 0.78 -0.71 0.05 -0.06 0.05
H 1.90 -0.16 1.92 -0.01 0.01 -0.03
H 0.97 1.21 1.26 0.00 0.00 0.00
H 0.32 -1.75 0.87 0.01 -0.01 0.00
H -1.60 -1.40 2.42 0.01 0.00 0.00
H -0.41 -1.97 -1.33 0.00 -0.01 0.00
H -1.95 -1.29 -3.17 0.00 0.00 0.00
H -3.22 2.08 -0.88 0.00 0.00 0.00
H -1.70 1.41 0.97 0.00 0.00 0.00

CC(=O)ONC(=S)NC(F)F:

17
positions, forces
C 2.69 -1.37 0.50 0.00 0.01 0.01
C 1.66 -0.55 1.20 0.01 0.01 0.02
O 1.83 0.22 2.11 0.00 -0.01 -0.02
O 0.42 -0.79 0.67 -0.02 0.00 -0.01
N -0.60 -0.03 1.32 0.02 -0.02 0.00
C -1.35 0.76 0.47 0.00 -0.01 -0.04
S -2.21 2.01 1.10 -0.01 0.00 -0.02
N -1.34 0.34 -0.82 0.07 -0.07 0.04
C -2.10 0.94 -1.84 1.98 -2.83 -1.20
F -1.28 1.35 -2.84 0.04 0.01 -0.05
F -2.92 0.03 -2.40 -0.05 -0.06 -0.03
H 2.44 -2.42 0.58 0.00 0.00 0.00
H 2.71 -1.11 -0.56 0.00 0.00 0.00
H 3.66 -1.18 0.94 0.00 0.00 0.00
H -0.19 0.48 2.10 0.00 0.00 0.01
H -0.75 -0.44 -1.07 0.00 0.00 0.00
H -2.62 1.71 -1.49 -2.03 2.95 1.31